Distorted molecules: computed positions (Å) and forces (eV/Å, ±0.009); atoms in the order of the SMILES, hydrogens last

CS[C@@H]1CCC=C[C@@H]1[C@H]1CO1

Energy above the relaxed shape: 0.28 eV

{"atoms": ["C", "S", "C", "C", "C", "C", "C", "C", "C", "C", "O", "H", "H", "H", "H", "H", "H", "H", "H", "H", "H", "H", "H", "H", "H"],
 "positions": [[-1.88, -2.15, 0.77], [-0.21, -1.6, 1.14], [0.23, -0.79, -0.43], [1.7, -1.05, -0.74], [2.6, -0.47, 0.34], [2.2, 0.92, 0.71], [1.01, 1.55, 0.37], [-0.02, 0.73, -0.44], [-1.39, 1.1, 0.06], [-2.18, 2.14, -0.6], [-2.48, 0.76, -0.81], [-2.53, -1.31, 0.52], [-1.87, -2.86, -0.06], [-2.25, -2.65, 1.66], [-0.41, -1.25, -1.19], [1.93, -0.57, -1.7], [1.87, -2.12, -0.85], [3.64, -0.48, 0.0], [2.57, -1.1, 1.23], [2.89, 1.51, 1.29], [0.8, 2.48, 0.63], [0.02, 1.05, -1.49], [-1.58, 0.9, 1.11], [-1.76, 2.65, -1.46], [-2.92, 2.69, -0.04]],
 "forces": [[-0.02, -0.01, 0.01], [0.0, 0.0, 0.01], [0.18, 0.16, 0.17], [0.0, -0.04, -0.01], [-0.22, 0.12, -0.11], [-1.52, 1.58, -0.12], [2.22, -6.21, -1.35], [0.07, 0.94, 0.43], [-0.03, -0.09, -0.1], [0.01, -0.02, 0.0], [-0.08, 0.01, 0.0], [0.0, 0.01, 0.0], [0.0, 0.0, 0.0], [0.01, 0.0, -0.01], [0.0, 0.06, 0.0], [0.0, 0.01, 0.0], [0.01, 0.0, 0.0], [-0.03, 0.04, 0.02], [-0.01, 0.02, 0.01], [0.16, -0.07, 0.06], [-0.76, 3.51, 1.01], [0.01, -0.01, -0.01], [0.0, 0.0, 0.0], [0.0, 0.01, -0.01], [-0.01, 0.0, 0.01]]}

Cc1ccc(CSSCc2ccccc2)cc1

Energy above the relaxed shape: 0.72 eV

{"atoms": ["C", "C", "C", "C", "C", "C", "S", "S", "C", "C", "C", "C", "C", "C", "C", "C", "C", "H", "H", "H", "H", "H", "H", "H", "H", "H", "H", "H", "H", "H", "H", "H", "H"],
 "positions": [[-3.6, -0.48, 0.87], [-2.25, -1.07, 1.06], [-1.31, -0.45, 1.87], [-0.06, -0.97, 2.11], [0.31, -2.2, 1.5], [1.67, -2.75, 1.68], [2.73, -2.46, 0.17], [2.66, -0.42, -0.05], [1.23, -0.23, -1.13], [1.11, 1.31, -1.42], [1.86, 1.81, -2.48], [1.75, 3.2, -2.71], [0.93, 4.01, -1.93], [0.26, 3.46, -0.78], [0.37, 2.06, -0.62], [-0.63, -2.83, 0.75], [-1.92, -2.29, 0.49], [-4.39, -1.05, 1.4], [-3.65, 0.57, 1.22], [-3.87, -0.52, -0.19], [-1.61, 0.51, 2.33], [0.59, -0.48, 2.76], [2.19, -2.28, 2.54], [1.67, -3.8, 1.83], [1.41, -0.79, -2.05], [0.33, -0.58, -0.67], [2.45, 1.23, -3.12], [2.31, 3.6, -3.57], [0.91, 5.07, -2.11], [-0.34, 4.02, -0.14], [-0.18, 1.62, 0.26], [-0.41, -3.8, 0.24], [-2.59, -2.81, -0.09]],
 "forces": [[-0.76, 0.57, 0.22], [-0.2, -0.36, -0.11], [-0.56, 1.17, 0.54], [-0.45, -1.59, -1.25], [0.1, 1.11, 1.16], [0.8, 1.68, 0.34], [-0.06, 0.04, 0.35], [0.08, -0.48, 0.28], [-0.03, 1.53, -0.92], [2.08, -4.67, -1.52], [-1.24, 2.94, 0.6], [0.17, -0.77, -0.48], [0.03, -0.8, 1.55], [1.51, -1.15, -2.84], [-2.59, 2.47, 3.4], [-1.75, -1.33, -2.0], [2.48, 0.59, 1.62], [0.47, 0.28, -0.15], [0.01, -0.77, -0.29], [-0.05, 0.15, -0.01], [0.32, -0.5, -0.17], [1.12, 0.75, 0.88], [-0.31, -0.33, -0.64], [0.03, -1.11, -0.04], [-0.06, 0.24, 0.21], [-0.3, -0.2, 0.35], [0.72, -0.94, -0.57], [-0.3, 0.13, 0.4], [-0.18, 0.35, -0.12], [-0.66, 0.84, 0.75], [0.68, 0.25, -1.1], [0.06, 0.81, 0.61], [-1.17, -0.91, -1.06]]}

C[C@@](N)(C#N)CCF

Energy above the relaxed shape: 0.42 eV

{"atoms": ["C", "C", "N", "C", "N", "C", "C", "F", "H", "H", "H", "H", "H", "H", "H", "H", "H"],
 "positions": [[1.54, -0.57, 1.02], [0.55, -0.06, -0.01], [0.94, 1.29, -0.39], [0.55, -0.99, -1.16], [0.54, -1.71, -2.07], [-0.86, -0.03, 0.6], [-1.99, 0.22, -0.38], [-1.88, 1.49, -0.95], [1.31, -1.59, 1.32], [2.55, -0.55, 0.62], [1.5, 0.08, 1.9], [1.84, 1.28, -0.85], [0.35, 1.65, -0.96], [-0.86, 0.75, 1.37], [-1.06, -0.99, 1.08], [-2.95, 0.19, 0.14], [-1.99, -0.5, -1.19]],
 "forces": [[0.01, -0.04, 0.0], [0.07, 0.01, 0.08], [5.21, -3.3, 4.74], [0.0, 0.03, 0.0], [0.0, -0.01, 0.0], [-0.02, 0.02, 0.0], [0.0, 0.03, 0.0], [0.04, -0.02, 0.01], [0.0, 0.0, 0.0], [-0.02, 0.0, 0.0], [0.0, 0.01, 0.0], [0.06, -0.02, 0.11], [-5.37, 3.31, -4.94], [0.0, -0.01, 0.0], [0.01, 0.0, 0.0], [0.0, -0.01, 0.0], [0.0, -0.01, 0.0]]}

COc1ccc(/C=C\[C@@H]2C[C@@H]2C(F)(F)F)cc1

Energy above the relaxed shape: 6.06 eV

{"atoms": ["C", "O", "C", "C", "C", "C", "C", "C", "C", "C", "C", "C", "F", "F", "F", "C", "C", "H", "H", "H", "H", "H", "H", "H", "H", "H", "H", "H", "H", "H"],
 "positions": [[-3.3, 0.86, 3.55], [-3.65, 0.13, 2.4], [-2.74, -0.09, 1.42], [-3.1, -0.72, 0.43], [-2.26, -1.15, -0.65], [-0.96, -0.92, -0.47], [0.0, -1.32, -1.52], [1.09, -0.77, -1.98], [1.43, 0.62, -1.52], [2.59, 1.51, -2.33], [2.84, 0.81, -0.89], [3.77, -0.35, -0.58], [5.01, 0.28, -0.33], [3.91, -0.98, -1.65], [3.46, -1.06, 0.35], [-0.48, -0.35, 0.63], [-1.37, 0.11, 1.72], [-4.23, 1.03, 4.16], [-2.67, 1.83, 3.21], [-2.58, 0.36, 4.12], [-4.26, -1.03, 0.18], [-2.64, -1.68, -1.49], [-0.28, -2.27, -2.03], [1.61, -1.06, -2.88], [0.72, 1.16, -1.09], [3.05, 0.8, -3.28], [2.6, 2.36, -2.34], [2.86, 1.53, -0.07], [0.63, -0.08, 0.69], [-1.1, 0.73, 2.58]],
 "forces": [[0.19, 2.8, -1.51], [-1.66, 0.41, 0.43], [4.11, 3.96, 9.55], [-6.49, -6.69, -11.67], [-2.09, 0.56, 2.45], [2.41, -0.95, -2.87], [-2.02, -2.91, -0.53], [0.94, 3.47, -0.7], [6.23, -1.02, -2.23], [0.28, -22.76, 0.65], [-1.66, 1.71, -0.48], [1.18, 8.43, -3.19], [-0.63, -1.02, 0.34], [1.17, -3.56, -3.7], [-1.4, -3.76, 5.08], [1.26, 3.69, 5.57], [1.27, -0.17, -2.98], [1.17, 0.11, -0.93], [-1.99, -1.47, 0.94], [1.04, -1.29, 1.24], [2.85, 1.1, 1.32], [-0.41, -0.22, -0.49], [0.02, 0.37, 0.31], [0.05, -0.76, 0.15], [-3.04, 2.17, 1.74], [-1.33, 2.57, 2.87], [-0.05, 16.9, -0.44], [-0.05, -0.16, -0.4], [-1.73, -0.73, 0.16], [0.39, -0.78, -0.68]]}

CP(C)/C=N/Cc1ccc(N)cc1

Energy above the relaxed shape: 2.83 eV

{"atoms": ["C", "P", "C", "C", "N", "C", "C", "C", "C", "C", "N", "C", "C", "H", "H", "H", "H", "H", "H", "H", "H", "H", "H", "H", "H", "H", "H", "H"],
 "positions": [[-1.35, 0.35, 3.82], [-1.94, -1.17, 2.97], [-0.38, -2.11, 2.82], [-2.06, -0.49, 1.29], [-1.46, -1.02, 0.3], [-1.67, -0.4, -1.01], [-0.35, 0.09, -1.56], [0.63, -0.81, -1.97], [1.85, -0.36, -2.44], [2.13, 1.0, -2.52], [3.34, 1.45, -3.05], [1.15, 1.91, -2.11], [0.15, 1.24, -1.73], [-2.14, 1.11, 3.81], [-0.46, 0.76, 3.35], [-1.13, 0.12, 4.86], [-0.07, -2.44, 3.81], [0.4, -1.51, 2.37], [-0.55, -2.99, 2.2], [-2.71, 0.38, 1.16], [-2.08, -1.16, -1.67], [-2.38, 0.43, -0.95], [0.44, -1.87, -1.91], [2.6, -1.08, -2.76], [4.1, 0.8, -2.96], [3.62, 2.37, -2.74], [1.35, 2.97, -2.17], [-0.82, 2.17, -1.32]],
 "forces": [[0.03, -0.01, 0.0], [0.02, -0.01, -0.01], [0.0, 0.01, -0.02], [-0.04, 0.05, 0.0], [0.1, -0.01, -0.05], [0.0, 0.55, 0.06], [-0.28, -7.08, -0.11], [0.18, -1.68, -0.12], [0.1, -0.22, -0.04], [1.61, 0.3, -0.65], [-0.02, -0.16, 0.06], [6.6, 1.01, -2.61], [-10.33, 9.73, 4.39], [-0.02, 0.02, 0.0], [-0.01, 0.0, 0.0], [-0.01, -0.01, 0.0], [0.0, 0.0, 0.0], [-0.01, -0.01, 0.01], [0.0, 0.0, 0.01], [0.02, -0.02, 0.0], [0.09, 0.02, -0.05], [0.05, 0.06, -0.02], [0.15, -0.16, -0.05], [-0.02, 0.02, 0.01], [0.07, -0.01, -0.04], [0.0, -0.02, -0.01], [-0.53, -0.12, 0.21], [2.29, -2.23, -0.97]]}

N[C@@](O)(CCc1ccccc1)c1ccccc1

Energy above the relaxed shape: 2.60 eV

{"atoms": ["N", "C", "O", "C", "C", "C", "C", "C", "C", "C", "C", "C", "C", "C", "C", "C", "C", "H", "H", "H", "H", "H", "H", "H", "H", "H", "H", "H", "H", "H", "H", "H", "H", "H"],
 "positions": [[-1.32, -2.35, -1.58], [-0.71, -1.31, -0.81], [-1.73, -0.75, 0.12], [0.43, -1.84, -0.01], [1.37, -0.78, 0.71], [0.65, -0.09, 1.82], [0.42, 1.38, 1.75], [-0.16, 2.1, 2.71], [-0.66, 1.46, 3.82], [-0.37, 0.04, 3.96], [0.22, -0.58, 3.04], [-0.3, -0.27, -1.82], [-0.65, 1.0, -1.62], [-0.19, 2.03, -2.55], [0.66, 1.69, -3.57], [1.1, 0.38, -3.7], [0.66, -0.58, -2.73], [-2.07, -2.03, -2.04], [-1.71, -3.09, -0.86], [-1.36, -0.26, 0.78], [0.02, -2.49, 0.81], [1.01, -2.43, -0.61], [1.74, -0.12, -0.01], [2.18, -1.36, 1.13], [0.76, 1.83, 0.73], [-0.37, 3.11, 2.63], [-1.07, 2.01, 4.54], [-0.68, -0.48, 4.93], [0.44, -1.67, 3.16], [-1.4, 1.36, -0.9], [-0.59, 3.06, -2.52], [1.05, 2.4, -4.24], [1.76, 0.06, -4.4], [1.0, -1.67, -2.82]],
 "forces": [[1.58, -3.7, 4.09], [-1.56, 0.88, 0.55], [-1.3, -2.84, -3.88], [-0.57, 1.0, 3.14], [-2.13, -2.1, 0.58], [-0.17, 5.29, -0.17], [2.63, -3.24, -5.0], [-1.48, -0.45, 1.62], [2.54, -3.97, -1.83], [-4.34, 4.93, 6.3], [3.57, -6.6, -4.47], [0.3, -1.01, 2.44], [-1.27, 4.98, -1.39], [-1.27, -0.29, 1.23], [0.49, -0.76, -0.02], [-2.08, -0.69, 3.67], [1.8, -1.74, -3.29], [-2.8, 1.37, -1.82], [1.01, 1.72, -1.86], [1.93, 2.07, 2.75], [0.22, 0.45, -0.8], [1.63, -1.59, -1.67], [0.58, 1.22, -0.89], [0.45, -0.18, 0.14], [-0.57, -0.44, 1.99], [-0.01, 1.81, -0.42], [-1.85, 1.83, 2.97], [0.41, 0.78, -1.47], [-0.27, 0.73, 0.2], [0.67, -0.71, -0.31], [0.4, -0.92, 0.34], [0.07, 0.89, -0.68], [1.9, -0.61, -2.14], [-0.49, 1.91, 0.11]]}